One bond to hydrogen stretched or pressed, calculated positions (Å) and forces (eV/Å, ±0.009). Atoms in the order of the SMILES, hydrogens last

molecule                      bond    relaxed length (Å)  length (Å)  force on H, away from its neighbour (eV/Å)  energy above the relaxed shape (eV)
NC(=O)[C@@H]1COC(=O)[C@H]1Br  N1–H12  1.004               1.205       -5.136                                      0.634

# NC(=O)[C@@H]1COC(=O)[C@H]1Br

{"atoms": ["N", "C", "O", "C", "C", "O", "C", "O", "C", "Br", "H", "H", "H", "H", "H", "H"],
 "positions": [[0.607, -1.416, 1.857], [-0.446, -1.031, 1.101], [-1.494, -1.647, 1.049], [-0.238, 0.255, 0.32], [-1.433, 0.595, -0.566], [-0.902, 1.415, -1.625], [0.425, 1.222, -1.768], [1.084, 1.752, -2.605], [0.884, 0.221, -0.709], [2.628, 0.671, -0.028], [1.487, -0.935, 1.816], [0.521, -2.454, 2.463], [-0.046, 1.073, 1.018], [-1.875, -0.303, -0.99], [-2.198, 1.169, -0.055], [0.982, -0.759, -1.175]],
 "forces": [[-0.4, -4.086, 2.425], [-0.062, -0.327, 0.148], [-0.022, 0.053, -0.036], [0.068, 0.075, 0.03], [-0.015, 0.008, 0.032], [0.007, -0.001, -0.012], [-0.053, -0.02, 0.057], [0.044, 0.033, -0.052], [-0.011, -0.027, -0.004], [0.009, -0.003, 0.006], [0.114, -0.072, 0.069], [0.323, 4.405, -2.622], [-0.01, -0.023, -0.031], [-0.008, -0.014, -0.007], [0.016, -0.013, -0.009], [-0.002, 0.013, 0.005]]}